**Conformers (computed, gas phase, atoms numbered as in the SMILES, hydrogens last, machine-learned potential, ±0.4 kJ/mol)**

**CNc1c[nH]cc1S(=O)(=O)[C@H]1CCS[C@@](C)(O)[C@]1(C)CCO**

conformer: shape | relative energy (kJ/mol)
- 1: C1-N2-C3-C4 -13°; C6-C7-S8-O9 137°; C7-S8-C11-C12 67°; S14-C15-O17-H38 45°; C15-C18-C20-C21 65°; hydrogen bond O22-H···O17 1.88 Å | 0.0
- 2: C1-N2-C3-C4 11°; C6-C7-S8-O9 -6°; C7-S8-C11-C12 153°; S14-C15-O17-H38 76°; C15-C18-C20-C21 92°; S8 on C11 axial; C16 on C15 equatorial; O17 on C15 axial; C19 on C18 equatorial; C20 on C18 axial; hydrogen bond O17-H···O9 1.77 Å | 1.8
- 3: C1-N2-C3-C4 17°; C6-C7-S8-O9 -153°; C7-S8-C11-C12 51°; S14-C15-O17-H38 -51°; C15-C18-C20-C21 58°; S8 on C11 equatorial; C16 on C15 axial; O17 on C15 equatorial; C19 on C18 axial; C20 on C18 equatorial; hydrogen bond N2-H···O9 2.19 Å; hydrogen bond O22-H···O17 1.92 Å | 4.9
- 4: C1-N2-C3-C4 17°; C6-C7-S8-O9 -23°; C7-S8-C11-C12 68°; S14-C15-O17-H38 -56°; C15-C18-C20-C21 99°; hydrogen bond N2-H···O10 2.19 Å; hydrogen bond O22-H···O9 2.16 Å | 7.2
- 5: C1-N2-C3-C4 -13°; C6-C7-S8-O9 141°; C7-S8-C11-C12 45°; S14-C15-O17-H38 118°; C15-C18-C20-C21 167°; hydrogen bond N2-H···O9 2.30 Å; hydrogen bond O17-H···O10 1.87 Å | 8.3

**CNc1cc(Br)c(SC)c(Cl)c1[C@](C)(CCl)C[C@@H](CO)C(=O)O**

- 1: C1-N2-C3-C4 -12°; C5-C7-S8-C9 -102°; C10-C12-C13-C14 -177°; C12-C13-C15-Cl16 55°; C12-C13-C17-C18 -79° | 0.0
- 2: C1-N2-C3-C4 4°; C5-C7-S8-C9 97°; C10-C12-C13-C14 -57°; C12-C13-C15-Cl16 76°; C12-C13-C17-C18 -162°; hydrogen bond O20-H···O22 2.13 Å | 0.3
- 3: C1-N2-C3-C4 5°; C5-C7-S8-C9 -87°; C10-C12-C13-C14 38°; C12-C13-C15-Cl16 -60°; C12-C13-C17-C18 -55°; hydrogen bond O20-H···O22 2.11 Å | 0.6
- 4: C1-N2-C3-C4 8°; C5-C7-S8-C9 102°; C10-C12-C13-C14 162°; C12-C13-C15-Cl16 52°; C12-C13-C17-C18 -64°; hydrogen bond N2-H···O22 2.17 Å | 5.2
- 5: C1-N2-C3-C4 -11°; C5-C7-S8-C9 -111°; C10-C12-C13-C14 93°; C12-C13-C15-Cl16 -55°; C12-C13-C17-C18 157°; hydrogen bond O20-H···O22 2.12 Å | 6.3

**CNc1cc(Br)c2cc(C(=O)O)ccc2c1**

- 1: C1-N2-C3-C4 -168°; C8-C9-C10-O11 -179°; C9-C10-O12-H23 -180° | 0.0
- 2: C1-N2-C3-C4 -169°; C8-C9-C10-O11 1°; C9-C10-O12-H23 -180° | 1.6
- 3: C1-N2-C3-C4 19°; C8-C9-C10-O11 -180°; C9-C10-O12-H23 -180° | 4.9
- 4: C1-N2-C3-C4 -20°; C8-C9-C10-O11 -1°; C9-C10-O12-H23 -180° | 6.7

**CNc1cc(Br)ccc1SC**

- 1: C1-N2-C3-C4 16°; C8-C9-S10-C11 105° | 0.0
- 2: C1-N2-C3-C4 121°; C8-C9-S10-C11 123° | 24.3